Electron affinities of radicals, computed (isolated molecules, 298.15 K, from a machine-learned potential, ±0.6 kcal/mol)

{"radical": "N#C[C](O)C(O)CCc1ccccc1", "anion": "N#C[C-](O)C(O)CCc1ccccc1", "electron_affinity_kcal_per_mol": 34.6}
{"radical": "Cc1ccc(CC(O)[C](O)C(=O)O)cc1", "anion": "Cc1ccc(CC(O)[C-](O)C(=O)O)cc1", "electron_affinity_kcal_per_mol": 39.6}
{"radical": "N#C[C](O)C(O)CC(F)F", "anion": "N#C[C-](O)C(O)CC(F)F", "electron_affinity_kcal_per_mol": 41.0}
{"radical": "Cc1ccc(CC(O)C([NH])O)cc1", "anion": "Cc1ccc(CC(O)C([NH-])O)cc1", "electron_affinity_kcal_per_mol": 45.3}
{"radical": "N#C[CH]C(O)C(O)C1CO1", "anion": "N#C[CH-]C(O)C(O)C1CO1", "electron_affinity_kcal_per_mol": 49.3}
{"radical": "Cc1ccc(CC(O)C(N)[O])cc1", "anion": "Cc1ccc(CC(O)C(N)[O-])cc1", "electron_affinity_kcal_per_mol": 62.2}
{"radical": "Cc1ccc(CC(O)C([O])C(C)(C)C)cc1", "anion": "Cc1ccc(CC(O)C([O-])C(C)(C)C)cc1", "electron_affinity_kcal_per_mol": 64.3}
{"radical": "Cc1ccc(CC([O])C(O)C(C)(C)C)cc1", "anion": "Cc1ccc(CC([O-])C(O)C(C)(C)C)cc1", "electron_affinity_kcal_per_mol": 64.4}
{"radical": "Cc1ccc(CC([O])C(N)O)cc1", "anion": "Cc1ccc(CC([O-])C(N)O)cc1", "electron_affinity_kcal_per_mol": 64.5}
{"radical": "N#CCC(O)C([O])C1CO1", "anion": "N#CCC(O)C([O-])C1CO1", "electron_affinity_kcal_per_mol": 75.0}
{"radical": "N#CCC([O])C(O)C1CO1", "anion": "N#CCC([O-])C(O)C1CO1", "electron_affinity_kcal_per_mol": 75.5}
{"radical": "N#CC(O)C([O])CCc1ccccc1", "anion": "N#CC(O)C([O-])CCc1ccccc1", "electron_affinity_kcal_per_mol": 78.1}
{"radical": "N#CC([O])C(O)CCc1ccccc1", "anion": "N#CC([O-])C(O)CCc1ccccc1", "electron_affinity_kcal_per_mol": 80.0}
{"radical": "N#CC(O)C([O])CC(F)F", "anion": "N#CC(O)C([O-])CC(F)F", "electron_affinity_kcal_per_mol": 83.8}
{"radical": "N#CC([O])C(O)CC(F)F", "anion": "N#CC([O-])C(O)CC(F)F", "electron_affinity_kcal_per_mol": 85.0}
{"radical": "Cc1ccc(CC(O)C(O)C([O])=O)cc1", "anion": "Cc1ccc(CC(O)C(O)C(=O)[O-])cc1", "electron_affinity_kcal_per_mol": 102.6}